## Reaction enthalpies from bond strengths (calculated, gas phase, 298.15 K, bond dissociation enthalpies in kcal/mol, ±0.6 kcal/mol)

CCC1CC(=O)N(c2ccccc2)C1 + OO -> O + O=C1CC(CCO)CN1c1ccccc1
Broken: H-C in CCC1CC(=O)N(c2ccccc2)C1 101.6, O-O in OO 50.1
Formed: H-O in O 118.6, C-O in O=C1CC(CCO)CN1c1ccccc1 94.6
ΔH = 151.7 - 213.2 = -61.5 kcal/mol

CCN1CC(C(C)C)CC1=O + CCl -> CC + CCN1CC(C(C)Cl)CC1=O
Broken: C-C in CCN1CC(C(C)C)CC1=O 89.3, C-Cl in CCl 83.6
Formed: C-C in CC 90.0, C-Cl in CCN1CC(C(C)Cl)CC1=O 86.2
ΔH = 172.9 - 176.2 = -3.3 kcal/mol

CCN1CC(C(F)(F)F)CC1=O + F -> O=C1CC(C(F)(F)F)CN1F + CC
Broken: N-C in CCN1CC(C(F)(F)F)CC1=O 95.2, F-H in F 136.3
Formed: N-F in O=C1CC(C(F)(F)F)CN1F 69.6, C-H in CC 101.0
ΔH = 231.5 - 170.6 = 60.9 kcal/mol

CCN1CC(C=O)CC1=O + N -> CCN1CC(C(N)=O)CC1=O + [H][H]
Broken: C-H in CCN1CC(C=O)CC1=O 90.2, N-H in N 107.2
Formed: C-N in CCN1CC(C(N)=O)CC1=O 99.4, H-H in [H][H] 104.1
ΔH = 197.4 - 203.5 = -6.1 kcal/mol

CCN1CC(Cc2ccccc2)CC1=O + BrBr -> CC(Br)N1CC(Cc2ccccc2)CC1=O + Br
Broken: C-H in CCN1CC(Cc2ccccc2)CC1=O 92.8, Br-Br in BrBr 46.0
Formed: C-Br in CC(Br)N1CC(Cc2ccccc2)CC1=O 66.6, H-Br in Br 87.2
ΔH = 138.8 - 153.8 = -15.0 kcal/mol

CCN1CC(Cl)CC1=O + Cl -> CCN1CC(Cl)C(Cl)C1=O + [H][H]
Broken: C-H in CCN1CC(Cl)CC1=O 95.8, Cl-H in Cl 103.0
Formed: C-Cl in CCN1CC(Cl)C(Cl)C1=O 77.3, H-H in [H][H] 104.1
ΔH = 198.8 - 181.4 = 17.4 kcal/mol